Calculated length of the C:C bond by substituent (gas phase)

substituent	molecule	length of the C:C bond (Å)
dimethylamino	CN(C)c1nc(S)c[nH]1	1.361
methoxy	COc1nc(S)c[nH]1	1.362
hydroxy	Oc1nc(S)c[nH]1	1.363
amino	Nc1nc(S)c[nH]1	1.363
fluoro	Fc1nc(S)c[nH]1	1.364
acetoxy	CC(=O)Oc1nc(S)c[nH]1	1.366
cyclopropyl	Sc1c[nH]c(C2CC2)n1	1.366
hydroxymethyl	OCc1nc(S)c[nH]1	1.369
ethynyl	C#Cc1nc(S)c[nH]1	1.372
cyano	N#Cc1nc(S)c[nH]1	1.375
acetyl	CC(=O)c1nc(S)c[nH]1	1.379
nitro	O=[N+]([O-])c1nc(S)c[nH]1	1.379